## Bond lengths and angles, calculated (isolated molecules, atoms numbered as in the SMILES, hydrogens last)

### COc1cccc(/C=C/B(O)O)c1

{"bond": "C1-O2", "length_angstrom": 1.413}
{"bond": "O2-C3", "length_angstrom": 1.360}
{"bond": "C3:C4", "length_angstrom": 1.400}
{"bond": "C4:C5", "length_angstrom": 1.382}
{"bond": "C5:C6", "length_angstrom": 1.394}
{"bond": "C6:C7", "length_angstrom": 1.392}
{"bond": "C7-C8", "length_angstrom": 1.466}
{"bond": "C8=C9", "length_angstrom": 1.345}
{"bond": "C9-B10", "length_angstrom": 1.553}
{"bond": "B10-O11", "length_angstrom": 1.370}
{"bond": "B10-O12", "length_angstrom": 1.363}
{"bond": "C7:C13", "length_angstrom": 1.404}
{"bond": "C13:C3", "length_angstrom": 1.387}
{"bond": "C1-H14", "length_angstrom": 1.091}
{"bond": "C1-H15", "length_angstrom": 1.092}
{"bond": "C1-H16", "length_angstrom": 1.085}
{"bond": "C4-H17", "length_angstrom": 1.080}
{"bond": "C5-H18", "length_angstrom": 1.081}
{"bond": "C6-H19", "length_angstrom": 1.081}
{"bond": "C8-H20", "length_angstrom": 1.085}
{"bond": "C9-H21", "length_angstrom": 1.087}
{"bond": "O11-H22", "length_angstrom": 0.956}
{"bond": "O12-H23", "length_angstrom": 0.959}
{"bond": "C13-H24", "length_angstrom": 1.079}

{"angle": "C1-O2-C3", "value_degrees": 117.0}
{"angle": "O2-C3-C4", "value_degrees": 115.3}
{"angle": "O2-C3-C13", "value_degrees": 124.3}
{"angle": "C4-C3-C13", "value_degrees": 120.4}
{"angle": "C3-C4-C5", "value_degrees": 119.6}
{"angle": "C4-C5-C6", "value_degrees": 120.4}
{"angle": "C5-C6-C7", "value_degrees": 120.3}
{"angle": "C6-C7-C8", "value_degrees": 118.5}
{"angle": "C6-C7-C13", "value_degrees": 119.3}
{"angle": "C8-C7-C13", "value_degrees": 122.2}
{"angle": "C7-C8-C9", "value_degrees": 127.7}
{"angle": "C8-C9-B10", "value_degrees": 121.5}
{"angle": "C9-B10-O11", "value_degrees": 123.2}
{"angle": "C9-B10-O12", "value_degrees": 119.3}

### FC(F)(F)c1ccc(Cl)o1

{"bond": "F1-C2", "length_angstrom": 1.333}
{"bond": "C2-F3", "length_angstrom": 1.335}
{"bond": "C2-F4", "length_angstrom": 1.335}
{"bond": "C2-C5", "length_angstrom": 1.485}
{"bond": "C5:C6", "length_angstrom": 1.353}
{"bond": "C6:C7", "length_angstrom": 1.431}
{"bond": "C7:C8", "length_angstrom": 1.355}
{"bond": "C8-Cl9", "length_angstrom": 1.690}
{"bond": "C8:O10", "length_angstrom": 1.352}
{"bond": "O10:C5", "length_angstrom": 1.360}
{"bond": "C6-H11", "length_angstrom": 1.075}
{"bond": "C7-H12", "length_angstrom": 1.074}

{"angle": "F1-C2-F3", "value_degrees": 108.0}
{"angle": "F1-C2-F4", "value_degrees": 108.0}
{"angle": "F1-C2-C5", "value_degrees": 109.5}
{"angle": "F3-C2-F4", "value_degrees": 107.0}
{"angle": "F3-C2-C5", "value_degrees": 112.1}
{"angle": "F4-C2-C5", "value_degrees": 112.0}
{"angle": "C2-C5-C6", "value_degrees": 132.2}
{"angle": "C2-C5-O10", "value_degrees": 116.4}
{"angle": "C6-C5-O10", "value_degrees": 111.4}
{"angle": "C5-C6-C7", "value_degrees": 105.9}
{"angle": "C6-C7-C8", "value_degrees": 105.4}
{"angle": "C7-C8-Cl9", "value_degrees": 131.9}
{"angle": "C7-C8-O10", "value_degrees": 111.9}
{"angle": "Cl9-C8-O10", "value_degrees": 116.3}

### CC(=O)C/N=C/C=C/c1ccccc1

{"bond": "C1-C2", "length_angstrom": 1.502}
{"bond": "C2=O3", "length_angstrom": 1.210}
{"bond": "C2-C4", "length_angstrom": 1.523}
{"bond": "C4-N5", "length_angstrom": 1.446}
{"bond": "N5=C6", "length_angstrom": 1.276}
{"bond": "C6-C7", "length_angstrom": 1.450}
{"bond": "C7=C8", "length_angstrom": 1.344}
{"bond": "C8-C9", "length_angstrom": 1.462}
{"bond": "C9:C10", "length_angstrom": 1.400}
{"bond": "C10:C11", "length_angstrom": 1.386}
{"bond": "C11:C12", "length_angstrom": 1.393}
{"bond": "C12:C13", "length_angstrom": 1.389}
{"bond": "C13:C14", "length_angstrom": 1.390}
{"bond": "C14:C9", "length_angstrom": 1.398}
{"bond": "C1-H15", "length_angstrom": 1.089}
{"bond": "C1-H16", "length_angstrom": 1.089}
{"bond": "C1-H17", "length_angstrom": 1.085}
{"bond": "C4-H18", "length_angstrom": 1.095}
{"bond": "C4-H19", "length_angstrom": 1.094}
{"bond": "C6-H20", "length_angstrom": 1.097}
{"bond": "C7-H21", "length_angstrom": 1.082}
{"bond": "C8-H22", "length_angstrom": 1.086}
{"bond": "C10-H23", "length_angstrom": 1.081}
{"bond": "C11-H24", "length_angstrom": 1.081}
{"bond": "C12-H25", "length_angstrom": 1.081}
{"bond": "C13-H26", "length_angstrom": 1.081}
{"bond": "C14-H27", "length_angstrom": 1.082}

{"angle": "C1-C2-O3", "value_degrees": 122.8}
{"angle": "C1-C2-C4", "value_degrees": 117.6}
{"angle": "O3-C2-C4", "value_degrees": 119.6}
{"angle": "C2-C4-N5", "value_degrees": 112.5}
{"angle": "C4-N5-C6", "value_degrees": 116.6}
{"angle": "N5-C6-C7", "value_degrees": 121.5}
{"angle": "C6-C7-C8", "value_degrees": 121.4}
{"angle": "C7-C8-C9", "value_degrees": 126.9}
{"angle": "C8-C9-C10", "value_degrees": 122.8}
{"angle": "C8-C9-C14", "value_degrees": 118.8}
{"angle": "C10-C9-C14", "value_degrees": 118.5}
{"angle": "C9-C10-C11", "value_degrees": 120.6}
{"angle": "C10-C11-C12", "value_degrees": 120.4}
{"angle": "C11-C12-C13", "value_degrees": 119.6}

### O[C@H](C[C@@H]1CO1)OC(F)(F)F

{"bond": "O1-C2", "length_angstrom": 1.376}
{"bond": "C2-C3", "length_angstrom": 1.518}
{"bond": "C3-C4", "length_angstrom": 1.502}
{"bond": "C4-C5", "length_angstrom": 1.460}
{"bond": "C5-O6", "length_angstrom": 1.432}
{"bond": "C2-O7", "length_angstrom": 1.451}
{"bond": "O7-C8", "length_angstrom": 1.339}
{"bond": "C8-F9", "length_angstrom": 1.323}
{"bond": "C8-F10", "length_angstrom": 1.330}
{"bond": "C8-F11", "length_angstrom": 1.343}
{"bond": "O6-C4", "length_angstrom": 1.443}
{"bond": "O1-H12", "length_angstrom": 0.966}
{"bond": "C2-H13", "length_angstrom": 1.088}
{"bond": "C3-H14", "length_angstrom": 1.090}
{"bond": "C3-H15", "length_angstrom": 1.090}
{"bond": "C4-H16", "length_angstrom": 1.082}
{"bond": "C5-H17", "length_angstrom": 1.081}
{"bond": "C5-H18", "length_angstrom": 1.082}

{"angle": "O1-C2-C3", "value_degrees": 113.3}
{"angle": "O1-C2-O7", "value_degrees": 111.3}
{"angle": "C3-C2-O7", "value_degrees": 105.1}
{"angle": "C2-C3-C4", "value_degrees": 111.6}
{"angle": "C3-C4-C5", "value_degrees": 121.3}
{"angle": "C3-C4-O6", "value_degrees": 115.0}
{"angle": "C5-C4-O6", "value_degrees": 59.1}
{"angle": "C4-C5-O6", "value_degrees": 59.8}
{"angle": "C5-O6-C4", "value_degrees": 61.0}
{"angle": "C2-O7-C8", "value_degrees": 115.9}
{"angle": "O7-C8-F9", "value_degrees": 108.3}
{"angle": "O7-C8-F10", "value_degrees": 113.4}
{"angle": "O7-C8-F11", "value_degrees": 111.9}
{"angle": "F9-C8-F10", "value_degrees": 108.6}

### NC[C@H](O)c1ccncc1

{"bond": "N1-C2", "length_angstrom": 1.462}
{"bond": "C2-C3", "length_angstrom": 1.529}
{"bond": "C3-O4", "length_angstrom": 1.408}
{"bond": "C3-C5", "length_angstrom": 1.502}
{"bond": "C5:C6", "length_angstrom": 1.389}
{"bond": "C6:C7", "length_angstrom": 1.390}
{"bond": "C7:N8", "length_angstrom": 1.335}
{"bond": "N8:C9", "length_angstrom": 1.336}
{"bond": "C9:C10", "length_angstrom": 1.388}
{"bond": "C10:C5", "length_angstrom": 1.392}
{"bond": "N1-H11", "length_angstrom": 1.009}
{"bond": "N1-H12", "length_angstrom": 1.011}
{"bond": "C2-H13", "length_angstrom": 1.090}
{"bond": "C2-H14", "length_angstrom": 1.094}
{"bond": "C3-H15", "length_angstrom": 1.099}
{"bond": "O4-H16", "length_angstrom": 0.967}
{"bond": "C6-H17", "length_angstrom": 1.079}
{"bond": "C7-H18", "length_angstrom": 1.082}
{"bond": "C9-H19", "length_angstrom": 1.083}
{"bond": "C10-H20", "length_angstrom": 1.083}

{"angle": "N1-C2-C3", "value_degrees": 108.3}
{"angle": "C2-C3-O4", "value_degrees": 109.2}
{"angle": "C2-C3-C5", "value_degrees": 110.5}
{"angle": "O4-C3-C5", "value_degrees": 110.1}
{"angle": "C3-C5-C6", "value_degrees": 121.7}
{"angle": "C3-C5-C10", "value_degrees": 120.6}
{"angle": "C6-C5-C10", "value_degrees": 117.7}
{"angle": "C5-C6-C7", "value_degrees": 118.8}
{"angle": "C6-C7-N8", "value_degrees": 124.1}
{"angle": "C7-N8-C9", "value_degrees": 116.5}
{"angle": "N8-C9-C10", "value_degrees": 123.8}
{"angle": "C9-C10-C5", "value_degrees": 119.1}